**Bond dissociation enthalpy by substituent (computed, gas phase, 298.15 K, machine-learned potential, ±0.5 kcal/mol)**

| substituent | molecule | product | bond dissociation enthalpy (kcal/mol) |
| --- | --- | --- | --- |
| phenyl | Brc1ccc(-c2ccccc2)nn1 | Brc1[c]cc(-c2ccccc2)nn1 + [H] | 112.4 |
| benzyl | Brc1ccc(Cc2ccccc2)nn1 | Brc1[c]cc(Cc2ccccc2)nn1 + [H] | 112.5 |
| acetyl | CC(=O)c1ccc(Br)nn1 | CC(=O)c1c[c]c(Br)nn1 + [H] | 112.8 |
| mercapto | Sc1ccc(Br)nn1 | Sc1c[c]c(Br)nn1 + [H] | 112.9 |
| methoxycarbonyl | COC(=O)c1ccc(Br)nn1 | COC(=O)c1c[c]c(Br)nn1 + [H] | 113.0 |
| trifluoromethyl | FC(F)(F)c1ccc(Br)nn1 | FC(F)(F)c1c[c]c(Br)nn1 + [H] | 113.1 |
| fluoro | Fc1ccc(Br)nn1 | Fc1c[c]c(Br)nn1 + [H] | 113.3 |
| nitro | O=[N+]([O-])c1ccc(Br)nn1 | O=[N+]([O-])c1c[c]c(Br)nn1 + [H] | 113.8 |

| substituent | molecule | product | bond dissociation enthalpy (kcal/mol) |
| --- | --- | --- | --- |
| methylthio | CSCCCCCS | [CH2]CSC + [CH2]CCS | 87.9 |
| tert-butyl | CC(C)(C)CCCCCS | [CH2]CC(C)(C)C + [CH2]CCS | 88.2 |
| formyl | O=CCCCCCS | [CH2]CC=O + [CH2]CCS | 88.5 |
| ethyl | CCCCCCCS | [CH2]CCC + [CH2]CCS | 88.6 |
| methyl | CCCCCCS | [CH2]CC + [CH2]CCS | 88.8 |
| chloro | SCCCCCCl | [CH2]CCS + [CH2]CCl | 88.9 |
| carboxy | O=C(O)CCCCCS | [CH2]CC(=O)O + [CH2]CCS | 89.0 |
| nitro | O=[N+]([O-])CCCCCS | [CH2]C[N+](=O)[O-] + [CH2]CCS | 90.6 |

| substituent | molecule | product | bond dissociation enthalpy (kcal/mol) |
| --- | --- | --- | --- |
| vinyl | C=CN1CCN(Br)CC1 | C=CN1[CH]CN(Br)CC1 + [H] | 92.5 |
| aminomethyl | NCN1CCN(Br)CC1 | NCN1[CH]CN(Br)CC1 + [H] | 93.1 |
| dimethylamino | CN(C)N1CCN(Br)CC1 | CN(C)N1[CH]CN(Br)CC1 + [H] | 93.1 |
| ethynyl | C#CN1CCN(Br)CC1 | C#CN1[CH]CN(Br)CC1 + [H] | 94.4 |
| acetoxy | CC(=O)ON1CCN(Br)CC1 | CC(=O)ON1[CH]CN(Br)CC1 + [H] | 94.4 |
| methoxycarbonyl | COC(=O)N1CCN(Br)CC1 | COC(=O)N1[CH]CN(Br)CC1 + [H] | 94.6 |
| methylsulfonyl | CS(=O)(=O)N1CCN(Br)CC1 | CS(=O)(=O)N1[CH]CN(Br)CC1 + [H] | 94.7 |
| fluoro | FN1CCN(Br)CC1 | FN1[CH]CN(Br)CC1 + [H] | 97.3 |